**Bond strengths, calculated (gas phase, 298.15 K, some bonds left out, machine-learned potential, ±0.02 eV)**

CC(=O)Oc1nc(C(F)(F)F)cs1:

bond,radicals formed,bond dissociation enthalpy (eV)
C-F,CC(=O)Oc1nc([C](F)F)cs1 + fluorine atom ([F]),5.212
C-H,CC(=O)Oc1nc(C(F)(F)F)[c]s1 + hydrogen atom ([H]),5.195
C-C,CC(=O)Oc1n[c]cs1 + F[C](F)F,4.817
C-H,[CH2]C(=O)Oc1nc(C(F)(F)F)cs1 + hydrogen atom ([H]),4.285
C-O,CC([O])=O + FC(F)(F)c1cs[c]n1,4.260
C-C,methyl radical ([CH3]) + O=[C]Oc1nc(C(F)(F)F)cs1,4.126
C-O,acetyl radical (C[C]=O) + [O]c1nc(C(F)(F)F)cs1,2.922

OCOCCc1ccccc1:

bond,radicals formed,bond dissociation enthalpy (eV)
C-H,OCOCCc1cc[c]cc1 + hydrogen atom ([H]),4.892
C-H,OCOCCc1[c]cccc1 + hydrogen atom ([H]),4.875
C-H,OCOCCc1c[c]ccc1 + hydrogen atom ([H]),4.873
O-H,[O]COCCc1ccccc1 + hydrogen atom ([H]),4.553
C-C,[CH2]COCO + phenyl radical ([c]1ccccc1),4.484
C-O,hydroxyl radical ([OH]) + [CH2]OCCc1ccccc1,4.233
C-H,O[CH]OCCc1ccccc1 + hydrogen atom ([H]),4.175
C-H,OCO[CH]Cc1ccccc1 + hydrogen atom ([H]),4.155
C-H,OCOC[CH]c1ccccc1 + hydrogen atom ([H]),3.893
C-O,[CH2]O + [O]CCc1ccccc1,3.871
C-O,[O]CO + [CH2]Cc1ccccc1,3.707
C-C,[CH2]OCO + benzyl radical ([CH2]c1ccccc1),3.276

O=C(CCl)OCS:

bond,radicals formed,bond dissociation enthalpy (eV)
C-O,O=[C]CCl + [O]CS,4.232
C-H,O=C(CCl)O[CH]S + hydrogen atom ([H]),4.215
C-H,O=C([CH]Cl)OCS + hydrogen atom ([H]),3.962
C-C,O=[C]OCS + [CH2]Cl,3.827
S-H,O=C(CCl)OC[S] + hydrogen atom ([H]),3.814
C-O,[O]C(=O)CCl + [CH2]S,3.633
C-Cl,[CH2]C(=O)OCS + chlorine atom ([Cl]),3.294
C-S,[CH2]OC(=O)CCl + sulfanyl radical ([SH]),3.243

OCC1CCN(C2CC2)C1:

bond,radicals formed,bond dissociation enthalpy (eV)
C-H,OCC1CCN(C2[CH]C2)C1 + hydrogen atom ([H]),4.747
O-H,[O]CC1CCN(C2CC2)C1 + hydrogen atom ([H]),4.612
C-H,OCC1CCN([C]2CC2)C1 + hydrogen atom ([H]),4.378
C-H,OC[C]1CCN(C2CC2)C1 + hydrogen atom ([H]),4.301
C-H,OCC1[CH]CN(C2CC2)C1 + hydrogen atom ([H]),4.262
C-O,hydroxyl radical ([OH]) + [CH2]C1CCN(C2CC2)C1,4.205
C-H,O[CH]C1CCN(C2CC2)C1 + hydrogen atom ([H]),4.056
C-H,OCC1[CH]N(C2CC2)CC1 + hydrogen atom ([H]),4.034
C-H,OCC1C[CH]N(C2CC2)C1 + hydrogen atom ([H]),4.019
C-N,OCC1CC[N]C1 + [CH]1CC1,3.954
C-C,[CH2]O + [CH]1CCN(C2CC2)C1,3.767

NCCNC(=O)OCS:

bond,radicals formed,bond dissociation enthalpy (eV)
N-H,NCC[N]C(=O)OCS + hydrogen atom ([H]),4.725
C-N,[NH]CCN + O=[C]OCS,4.490
N-H,[NH]CCNC(=O)OCS + hydrogen atom ([H]),4.336
C-N,[CH2]CN + [NH]C(=O)OCS,4.300
C-O,NCCN[C]=O + [O]CS,4.291
C-H,NCCNC(=O)O[CH]S + hydrogen atom ([H]),4.195
C-H,NC[CH]NC(=O)OCS + hydrogen atom ([H]),4.026
C-H,N[CH]CNC(=O)OCS + hydrogen atom ([H]),3.979
S-H,NCCNC(=O)OC[S] + hydrogen atom ([H]),3.812
C-N,amino radical ([NH2]) + [CH2]CNC(=O)OCS,3.811
C-O,NCCNC([O])=O + [CH2]S,3.604
C-C,[CH2]N + [CH2]NC(=O)OCS,3.397
C-S,[CH2]OC(=O)NCCN + sulfanyl radical ([SH]),3.240

FC(F)(F)c1ccc2cc[nH]c2c1:

bond,radicals formed,bond dissociation enthalpy (eV)
C-H,FC(F)(F)c1ccc2[c]c[nH]c2c1 + hydrogen atom ([H]),5.206
C-F,fluorine atom ([F]) + F[C](F)c1ccc2cc[nH]c2c1,5.187
C-H,FC(F)(F)c1ccc2c[c][nH]c2c1 + hydrogen atom ([H]),5.170
C-H,FC(F)(F)c1[c]c2[nH]ccc2cc1 + hydrogen atom ([H]),4.984
C-H,FC(F)(F)c1[c]cc2cc[nH]c2c1 + hydrogen atom ([H]),4.954
C-H,FC(F)(F)c1c[c]c2cc[nH]c2c1 + hydrogen atom ([H]),4.921
C-C,F[C](F)F + [c]1ccc2cc[nH]c2c1,4.847
N-H,FC(F)(F)c1ccc2c(c1)[N]C=C2 + hydrogen atom ([H]),4.083

ON1CCN(Cl)CC1:

bond,radicals formed,bond dissociation enthalpy (eV)
C-H,ON1[CH]CN(Cl)CC1 + hydrogen atom ([H]),4.207
O-H,[O]N1CCN(Cl)CC1 + hydrogen atom ([H]),3.292
N-O,hydroxyl radical ([OH]) + ClN1CC[N]CC1,2.748
Cl-N,ON1CC[N]CC1 + chlorine atom ([Cl]),2.537

C#CC(C[N+](=O)[O-])C(=O)NCN:

bond,radicals formed,bond dissociation enthalpy (eV)
C-H,[C]#CC(C[N+](=O)[O-])C(=O)NCN + hydrogen atom ([H]),5.809
C-C,[C]#C + NCNC(=O)[CH]C[N+](=O)[O-],5.164
N-H,C#CC(C[N+](=O)[O-])C(=O)[N]CN + hydrogen atom ([H]),4.775
N-H,C#CC(C[N+](=O)[O-])C(=O)NC[NH] + hydrogen atom ([H]),4.462
C-N,C#CC([C]=O)C[N+](=O)[O-] + [NH]CN,4.410
C-H,C#CC([CH][N+](=O)[O-])C(=O)NCN + hydrogen atom ([H]),4.331
C-N,C#CC(C[N+](=O)[O-])C([NH])=O + [CH2]N,4.141
C-H,C#CC(C[N+](=O)[O-])C(=O)N[CH]N + hydrogen atom ([H]),4.040
C-H,C#C[C](C[N+](=O)[O-])C(=O)NCN + hydrogen atom ([H]),3.653
C-N,C#CC(C[N+](=O)[O-])C(=O)N[CH2] + amino radical ([NH2]),3.603
C-C,C#C[CH]C[N+](=O)[O-] + NCN[C]=O,3.343
C-C,C#C[CH]C(=O)NCN + [CH2][N+](=O)[O-],3.242